# Conformers (computed, isolated molecules, atoms numbered as in the SMILES, hydrogens last, ±0.4 kJ/mol)

## O=C(O)CCOC(=S)CCCO

conformer: shape | relative energy (kJ/mol)
1: O1-C2-O3-H13 0°; O1-C2-C4-C5 8°; C2-C4-C5-O6 65°; C4-C5-O6-C7 -178°; C5-O6-C7-S8 -10°; hydrogen bond O12-H···O1 1.99 Å | 0.00
2: O1-C2-O3-H13 175°; O1-C2-C4-C5 -76°; C2-C4-C5-O6 -62°; C4-C5-O6-C7 -86°; C5-O6-C7-S8 -6°; hydrogen bond O3-H···O12 1.78 Å | 1.68
3: O1-C2-O3-H13 -1°; O1-C2-C4-C5 124°; C2-C4-C5-O6 -56°; C4-C5-O6-C7 -85°; C5-O6-C7-S8 -1° | 9.20
4: O1-C2-O3-H13 0°; O1-C2-C4-C5 115°; C2-C4-C5-O6 178°; C4-C5-O6-C7 177°; C5-O6-C7-S8 -1° | 11.53
5: O1-C2-O3-H13 -1°; O1-C2-C4-C5 -21°; C2-C4-C5-O6 -69°; C4-C5-O6-C7 179°; C5-O6-C7-S8 1° | 13.59

## O=C(O)CCOC(=S)CCCl

1: O1-C2-O3-H12 1°; O1-C2-C4-C5 -10°; C2-C4-C5-O6 -63°; C4-C5-O6-C7 -80°; C5-O6-C7-S8 -9° | 0.00
2: O1-C2-O3-H12 0°; O1-C2-C4-C5 13°; C2-C4-C5-O6 66°; C4-C5-O6-C7 -172°; C5-O6-C7-S8 -5° | 2.13
3: O1-C2-O3-H12 0°; O1-C2-C4-C5 2°; C2-C4-C5-O6 -174°; C4-C5-O6-C7 -83°; C5-O6-C7-S8 -2° | 2.56
4: O1-C2-O3-H12 -1°; O1-C2-C4-C5 -21°; C2-C4-C5-O6 -69°; C4-C5-O6-C7 -179°; C5-O6-C7-S8 -1° | 3.23
5: O1-C2-O3-H12 0°; O1-C2-C4-C5 -18°; C2-C4-C5-O6 -69°; C4-C5-O6-C7 178°; C5-O6-C7-S8 2° | 4.67